# Electron affinities of radicals (computed, isolated molecules, 298.15 K, ±0.02 eV)

| radical | anion | electron affinity (eV) |
| --- | --- | --- |
| CP(C)C(CB([O])O)=NO | CP(C)C(CB([O-])O)=NO | 3.772 |
| CP(C)C(CB(O)O)=N[O] | CP(C)C(CB(O)O)=N[O-] | 2.475 |
| CP(C)CC(=N[O])P(C)C | CP(C)CC(=N[O-])P(C)C | 2.000 |
| [CH2]S(=O)(=O)CC(=NO)C1CC1 | [CH2-]S(=O)(=O)CC(=NO)C1CC1 | 2.328 |
| CS(=O)(=O)[CH]C(=NO)C1CC1 | CS(=O)(=O)[CH-]C(=NO)C1CC1 | 2.564 |
| CS(=O)(=O)CC(=N[O])C1CC1 | CS(=O)(=O)CC(=N[O-])C1CC1 | 2.360 |